Reaction enthalpies from bond strengths, calculated (gas phase, 298.15 K, bond dissociation enthalpies in kJ/mol, from a machine-learned potential, ±3 kJ/mol)

CC(=O)CC=C=CCCc1ccccc1 + C → Cc1ccccc1 + CCC=C=CCC(C)=O: ΔH 24 kJ/mol
  broken: C-C in CC(=O)CC=C=CCCc1ccccc1 443, C-H in C 438
  formed: C-C in Cc1ccccc1 431, C-H in CCC=C=CCC(C)=O 426

NCC1CCC(Cc2ccccc2)C1 + Br → NCC1CCC(Br)C1 + Cc1ccccc1: ΔH 11 kJ/mol
  broken: C-C in NCC1CCC(Cc2ccccc2)C1 312, Br-H in Br 365
  formed: C-Br in NCC1CCC(Br)C1 291, C-H in Cc1ccccc1 375